Computed proton affinities (isolated molecules, 298.15 K, ±1.9 kJ/mol)

N#CC=CC=CC=O

ion formed,atom,proton affinity (kJ/mol)
N#CC=CC=CC=[OH+],O,806.5
[NH+]#CC=CC=CC=O,N,787.6

N#CC=CC=CCN

ion formed,atom,proton affinity (kJ/mol)
N#CC=CC=CC[NH3+],N,910.6
[NH+]#CC=CC=CCN,N,835.2

N#CC=CC=CN

ion formed,atom,proton affinity (kJ/mol)
[NH+]#CC=CC=CN,N,880.0
N#CC=CC=C[NH3+],N,826.1